Vibrations (computed, isolated molecules, harmonic)

FC(F)[C@@H]1C[C@@]2(C(F)(F)F)OCCC[C@H]2CS1, C10H13F5OS

Vibrational wavenumbers, cm⁻¹: 50, 58, 68, 95, 120, 158, 186, 203, 220, 239, 274, 309, 318, 332, 346, 392, 415, 432, 440, 484, 515, 544, 569, 591, 621, 674, 724, 749, 791, 794, 864, 875, 890, 898, 925, 955, 984, 996, 1027, 1076, 1090, 1102, 1120, 1134, 1153, 1164, 1186, 1202, 1206, 1214, 1236, 1251, 1263, 1280, 1294, 1320, 1331, 1342, 1350, 1376, 1389, 1398, 1400, 1415, 1419, 1428, 1467, 1483, 1496, 1510, 1530, 3048, 3054, 3061, 3065, 3066, 3067, 3074, 3092, 3103, 3117, 3122, 3126, 3134
Zero-point energy: 6.316 eV
Entropy at 298.15 K (vibrations below 60 cm^-1 counted as 60): 515.4 J/(mol K)
Rotational constants (GHz): 0.625, 0.335, 0.282

FC(F)[C@@H]1C[C@]2(C(F)(F)F)OCCC[C@H]2CS1, C10H13F5OS

Vibrational wavenumbers, cm⁻¹: 42, 57, 74, 107, 132, 137, 199, 226, 249, 264, 273, 298, 311, 339, 368, 376, 393, 417, 468, 489, 502, 547, 558, 576, 605, 622, 671, 735, 761, 771, 853, 872, 891, 924, 936, 990, 1007, 1057, 1074, 1088, 1105, 1118, 1126, 1137, 1148, 1165, 1180, 1184, 1198, 1212, 1234, 1240, 1250, 1264, 1289, 1320, 1326, 1349, 1360, 1377, 1388, 1389, 1397, 1414, 1420, 1432, 1486, 1489, 1492, 1508, 1528, 3017, 3039, 3052, 3056, 3064, 3066, 3090, 3091, 3107, 3108, 3121, 3123, 3124
Zero-point energy: 6.314 eV
Entropy at 298.15 K (vibrations below 60 cm^-1 counted as 60): 512.2 J/(mol K)
Rotational constants (GHz): 0.703, 0.312, 0.281

FC(F)[C@@H]1C[C@@]23NCN[C@@H]2S[C@@H]13, C7H10F2N2S

Vibrational wavenumbers, cm⁻¹: 34, 74, 136, 157, 211, 241, 291, 347, 385, 411, 480, 528, 533, 629, 677, 681, 733, 779, 814, 842, 889, 892, 920, 986, 997, 1001, 1025, 1058, 1076, 1098, 1112, 1124, 1137, 1157, 1167, 1203, 1212, 1234, 1247, 1267, 1314, 1343, 1355, 1367, 1403, 1418, 1439, 1462, 1483, 1530, 3018, 3075, 3092, 3107, 3114, 3116, 3123, 3137, 3527, 3538
Zero-point energy: 4.757 eV
Entropy at 298.15 K (vibrations below 60 cm^-1 counted as 60): 420.3 J/(mol K)
Rotational constants (GHz): 1.700, 0.545, 0.483

FC(F)[C@@H]1C[C@H]2CC[C@@]2(OC(F)(F)F)C1, C9H11F5O

Vibrational wavenumbers, cm⁻¹: 27, 58, 66, 100, 125, 134, 158, 236, 264, 307, 332, 383, 399, 431, 458, 488, 545, 577, 592, 634, 655, 677, 733, 748, 833, 858, 881, 897, 915, 959, 967, 999, 1040, 1064, 1079, 1098, 1106, 1143, 1157, 1178, 1187, 1197, 1219, 1229, 1246, 1260, 1269, 1285, 1293, 1306, 1314, 1320, 1340, 1355, 1379, 1390, 1454, 1474, 1487, 1500, 1507, 3035, 3053, 3061, 3075, 3080, 3081, 3113, 3120, 3126, 3134, 3150
Zero-point energy: 5.414 eV
Entropy at 298.15 K (vibrations below 60 cm^-1 counted as 60): 482.7 J/(mol K)
Rotational constants (GHz): 1.029, 0.355, 0.302